Conformers (calculated, isolated molecules, atoms numbered as in the SMILES, hydrogens last, machine-learned potential, ±0.1 kcal/mol):

**C=CC/C=C/C(=O)O**

conformer: shape, ΔE (kcal/mol)
1: C1-C2-C3-C4 -116°; C2-C3-C4-C5 8°; C4-C5-C6-O7 0°; C5-C6-O8-H16 180°, 0.00
2: C1-C2-C3-C4 -117°; C2-C3-C4-C5 -117°; C4-C5-C6-O7 1°; C5-C6-O8-H16 180°, 0.19
3: C1-C2-C3-C4 8°; C2-C3-C4-C5 -117°; C4-C5-C6-O7 1°; C5-C6-O8-H16 180°, 0.21
4: C1-C2-C3-C4 117°; C2-C3-C4-C5 117°; C4-C5-C6-O7 -180°; C5-C6-O8-H16 180°, 0.40
5: C1-C2-C3-C4 -122°; C2-C3-C4-C5 121°; C4-C5-C6-O7 -1°; C5-C6-O8-H16 -180°, 0.41

16
C=CC/C=C/C(=O)O conformer 1, 0.00 kcal/mol
C -1.9066 1.0819 1.7405
C -1.1693 0.0117 1.4522
C 0.3253 -0.0164 1.5031
C 0.9899 -0.2480 0.1804
C 0.3699 -0.2729 -1.0008
C 1.1457 -0.4990 -2.2348
O 2.3374 -0.6660 -2.3089
O 0.3456 -0.4991 -3.3237
H -1.4468 2.0150 2.0389
H -2.9851 1.0530 1.6900
H -1.6606 -0.9076 1.1524
H 0.6585 -0.8022 2.1876
H 0.7017 0.9216 1.9202
H 2.0637 -0.3996 0.1864
H -0.6947 -0.1218 -1.1031
H 0.9254 -0.6504 -4.0803

16
C=CC/C=C/C(=O)O conformer 2, 0.19 kcal/mol
C -1.2651 -1.9918 2.1371
C -0.2674 -1.3530 1.5297
C -0.2665 0.1202 1.2337
C -0.2331 0.3766 -0.2403
C 0.7642 0.9938 -0.8766
C 0.7094 1.1855 -2.3383
O -0.1896 0.8496 -3.0673
O 1.8205 1.8043 -2.7951
H -2.1504 -1.4635 2.4660
H -1.2223 -3.0549 2.3217
H 0.6058 -1.9071 1.2043
H 0.5949 0.5975 1.7044
H -1.1690 0.5661 1.6573
H -1.0696 0.0171 -0.8298
H 1.6338 1.3713 -0.3571
H 1.7044 1.8882 -3.7496

16
C=CC/C=C/C(=O)O conformer 3, 0.21 kcal/mol
C -2.1945 1.1640 0.3206
C -1.2191 1.5760 1.1281
C 0.2158 1.1283 1.0587
C 0.5275 0.3035 -0.1436
C 0.9328 -0.9664 -0.1010
C 1.2005 -1.7047 -1.3499
O 1.0989 -1.2702 -2.4696
O 1.5810 -2.9759 -1.0971
H -2.0168 0.4514 -0.4734
H -3.2028 1.5326 0.4393
H -1.4473 2.2872 1.9136
H 0.4698 0.5777 1.9674
H 0.8527 2.0180 1.0529
H 0.4029 0.7631 -1.1181
H 1.0698 -1.4983 0.8302
H 1.7289 -3.3865 -1.9579

16
C=CC/C=C/C(=O)O conformer 4, 0.40 kcal/mol
C -2.9698 -0.4559 -0.7779
C -2.0115 -0.0690 0.0615
C -0.7996 -0.8929 0.3927
C 0.4574 -0.2128 -0.0546
C 1.4188 0.1998 0.7753
C 2.6469 0.8779 0.3308
O 3.5214 1.2458 1.0761
O 2.7173 1.0581 -1.0063
H -2.9270 -1.4183 -1.2708
H -3.8194 0.1759 -0.9917
H -2.0767 0.9019 0.5396
H -0.8839 -1.8610 -0.1057
H -0.7498 -1.0742 1.4679
H 0.5681 -0.0364 -1.1177
H 1.3524 0.0521 1.8442
H 3.5554 1.5090 -1.1634

**C=CC/C=C\C(=O)O**

1: C1-C2-C3-C4 -115°; C2-C3-C4-C5 -93°; C4-C5-C6-O7 12°; C5-C6-O8-H16 -179°, 0.00
2: C1-C2-C3-C4 -13°; C2-C3-C4-C5 116°; C4-C5-C6-O7 1°; C5-C6-O8-H16 180°, 0.37
3: C1-C2-C3-C4 115°; C2-C3-C4-C5 -106°; C4-C5-C6-O7 2°; C5-C6-O8-H16 -179°, 0.50
4: C1-C2-C3-C4 -115°; C2-C3-C4-C5 -95°; C4-C5-C6-O7 -172°; C5-C6-O8-H16 180°, 1.40

16
C=CC/C=C\C(=O)O conformer 1, 0.00 kcal/mol
C 0.2428 -2.9068 0.4163
C 0.1476 -1.6757 -0.0820
C 0.8468 -0.4758 0.4933
C -0.1558 0.5109 1.0162
C -0.6876 1.5536 0.3664
C -0.3582 1.9159 -1.0233
O 0.2468 1.2471 -1.8258
O -0.8432 3.1394 -1.3300
H -0.2777 -3.7379 -0.0366
H 0.8541 -3.1151 1.2848
H -0.4663 -1.4857 -0.9545
H 1.4570 -0.0127 -0.2788
H 1.4917 -0.7944 1.3125
H -0.5009 0.3392 2.0294
H -1.3987 2.1980 0.8619
H -0.5987 3.2999 -2.2498

16
C=CC/C=C\C(=O)O conformer 2, 0.37 kcal/mol
C 2.2388 -1.0339 0.2295
C 2.0605 0.2654 -0.0021
C 0.7844 0.9016 -0.4818
C -0.2083 -0.0927 -0.9868
C -1.4202 -0.3798 -0.4967
C -2.0304 0.2512 0.6896
O -1.5683 1.1214 1.3861
O -3.2473 -0.2862 0.9331
H 3.1862 -1.4087 0.5879
H 1.4452 -1.7533 0.0788
H 2.8809 0.9506 0.1762
H 0.3551 1.5079 0.3124
H 1.0302 1.5786 -1.3057
H 0.1069 -0.6583 -1.8576
H -2.0285 -1.1315 -0.9782
H -3.5851 0.1675 1.7154

16
C=CC/C=C\C(=O)O conformer 3, 0.50 kcal/mol
C -0.4568 2.1996 -1.1741
C 0.5026 1.8593 -0.3161
C 0.2806 0.9285 0.8449
C 1.0849 -0.3238 0.6676
C 0.6440 -1.5397 0.3216
C -0.7636 -1.8844 0.0467
O -1.7195 -1.1474 0.0448
O -0.8797 -3.2024 -0.2328
H -1.4610 1.8121 -1.0667
H -0.2589 2.8664 -2.0007
H 1.5066 2.2475 -0.4506
H 0.6135 1.4167 1.7645
H -0.7756 0.6982 0.9326
H 2.1554 -0.2221 0.8119
H 1.3440 -2.3555 0.2177
H -1.8164 -3.3530 -0.4112

16
C=CC/C=C\C(=O)O conformer 4, 1.40 kcal/mol
C -1.3642 -2.4579 0.5389
C -1.0259 -1.1983 0.2713
C 0.1365 -0.8019 -0.5959
C 1.1684 -0.0798 0.2214
C 1.3428 1.2360 0.4018
C 0.5727 2.3531 -0.1735
O 0.8958 3.5086 -0.0492
O -0.5477 1.9960 -0.8418
H -2.2076 -2.6905 1.1723
H -0.8078 -3.2881 0.1237
H -1.5940 -0.3809 0.7001
H 0.5898 -1.7003 -1.0157
H -0.2114 -0.1766 -1.4131
H 1.8464 -0.7258 0.7684
H 2.1445 1.5816 1.0379
H -0.9384 2.8249 -1.1466

**COC(=O)[C@H]1C[C@@H](C2CC2)CC[C@H]1Cl**

1: C1-O2-C3-O4 -3°; O2-C3-C5-C6 -178°; C6-C7-C8-C9 -153°; C3 on C5 equatorial; C8 on C7 equatorial; Cl14 on C13 axial, 0.00
2: C1-O2-C3-O4 2°; O2-C3-C5-C6 -3°; C6-C7-C8-C9 -153°; C3 on C5 equatorial; C8 on C7 equatorial; Cl14 on C13 axial, 0.59
3: C1-O2-C3-O4 -3°; O2-C3-C5-C6 -178°; C6-C7-C8-C9 -25°; C3 on C5 equatorial; C8 on C7 equatorial; Cl14 on C13 axial, 1.50
4: C1-O2-C3-O4 -3°; O2-C3-C5-C6 -180°; C6-C7-C8-C9 79°; C3 on C5 equatorial; C8 on C7 equatorial; Cl14 on C13 axial, 1.64
5: C1-O2-C3-O4 2°; O2-C3-C5-C6 -1°; C6-C7-C8-C9 -27°; C3 on C5 equatorial; C8 on C7 equatorial; Cl14 on C13 axial, 2.16

**COC(=O)[C@H]1C[C@@H](C2CC2)CC[C@@H]1Cl**

1: C1-O2-C3-O4 -1°; O2-C3-C5-C6 108°; C6-C7-C8-C9 -83°; C3 on C5 equatorial; C8 on C7 equatorial; Cl14 on C13 equatorial, 0.00
2: C1-O2-C3-O4 2°; O2-C3-C5-C6 -77°; C6-C7-C8-C9 -83°; C3 on C5 equatorial; C8 on C7 equatorial; Cl14 on C13 equatorial, 0.61
3: C1-O2-C3-O4 -1°; O2-C3-C5-C6 106°; C6-C7-C8-C9 150°; C3 on C5 equatorial; C8 on C7 equatorial; Cl14 on C13 equatorial, 1.71
4: C1-O2-C3-O4 -1°; O2-C3-C5-C6 110°; C6-C7-C8-C9 -27°; C3 on C5 equatorial; C8 on C7 equatorial; Cl14 on C13 equatorial, 1.75

**C1CSCCSC1**

1: differs in other angles, 0.00
2: differs in other angles, 3.32
3: differs in other angles, 4.84

17
C1CSCCSC1 conformer 1, 0.00 kcal/mol
C 0.1818 -1.4020 1.1190
C 0.1295 -1.5624 -0.3951
S -1.1944 -0.6466 -1.2267
C -0.3168 0.8756 -1.6545
C -0.0356 1.8288 -0.5050
S 1.1188 1.2361 0.7544
C 0.0709 0.0344 1.6151
H -0.6275 -1.9761 1.5763
H 1.1205 -1.8385 1.4682
H -0.0170 -2.6105 -0.6519
H 1.0677 -1.2409 -0.8458
H -0.9630 1.3717 -2.3810
H 0.6095 0.6044 -2.1613
H -0.9641 2.1131 -0.0093
H 0.4256 2.7371 -0.8971
H 0.3491 0.0856 2.6668
H -0.9548 0.3903 1.5281

17
C1CSCCSC1 conformer 2, 3.32 kcal/mol
C -1.0136 0.6785 1.2179
C -0.1600 1.6621 0.4343
S -0.0079 1.3811 -1.3456
C 1.0762 -0.0612 -1.3395
C 0.3902 -1.4176 -1.4198
S -0.9897 -1.6992 -0.2835
C -0.5364 -0.7715 1.2027
H -1.0268 1.0202 2.2580
H -2.0401 0.7107 0.8522
H -0.5871 2.6617 0.5154
H 0.8498 1.7087 0.8474
H 1.6995 0.0028 -0.4475
H 1.7425 0.0417 -2.1965
H -0.0493 -1.5553 -2.4075
H 1.1427 -2.1950 -1.2775
H -1.0270 -1.3170 2.0081
H 0.5370 -0.8506 1.3814

17
C1CSCCSC1 conformer 3, 4.84 kcal/mol
C -0.1697 -0.3509 1.4963
C 0.5792 0.9621 1.2939
S 1.6864 1.0699 -0.1262
C 0.6227 0.6391 -1.5215
C 0.3613 -0.8575 -1.6619
S -1.1819 -1.4683 -0.9370
C -1.3815 -0.4982 0.5751
H -0.5327 -0.3559 2.5274
H 0.5052 -1.2007 1.3907
H -0.1329 1.7884 1.2557
H 1.2438 1.1483 2.1380
H 1.1874 0.9886 -2.3862
H -0.3031 1.2138 -1.4882
H 1.2058 -1.4094 -1.2531
H 0.2670 -1.1231 -2.7156
H -2.1806 -1.0340 1.0874
H -1.7765 0.4878 0.3253

**CS[N@]1C[C@H]1O**

1: C1-S2-N3-C4 167°; C4-C5-O6-H13 48°, 0.00
2: C1-S2-N3-C4 -107°; C4-C5-O6-H13 55°, 0.03

13
CS[N@]1C[C@H]1O conformer 1, 0.00 kcal/mol
C 2.0760 0.9889 0.2212
S 1.1707 -0.3352 1.0144
N -0.4004 0.1043 0.4470
C -1.4153 -0.9574 0.6613
C -0.9126 -0.6436 -0.6903
O -1.6442 0.0677 -1.6215
H 1.9871 0.9220 -0.8604
H 1.7141 1.9519 0.5714
H 3.1197 0.8643 0.5037
H -1.0854 -1.8797 1.1234
H -2.3797 -0.5873 0.9781
H -0.2452 -1.3462 -1.1687
H -1.9848 0.8503 -1.1795

13
CS[N@]1C[C@H]1O conformer 2, 0.03 kcal/mol
C -0.9272 -0.6923 -2.0984
S -1.0506 0.6150 -0.8824
N 0.3254 0.1799 0.0591
C 0.0700 -0.4319 1.3943
C 0.5148 0.9692 1.2542
O 1.8005 1.3941 1.5306
H -1.0751 -1.6668 -1.6397
H 0.0395 -0.6489 -2.5927
H -1.7182 -0.5139 -2.8248
H 0.7902 -1.1901 1.6679
H -0.9619 -0.6179 1.6620
H -0.2015 1.7525 1.4649
H 2.3940 0.8512 1.0049